**Conformers (computed, gas phase, atoms numbered as in the SMILES, hydrogens last, from a machine-learned potential, ±0.4 kJ/mol)**

**CCC(=O)/C=C\CC(=O)O**

{"conformer": "1", "shape": "C1-C2-C3-O4 2°; C2-C3-C5-C6 155°; C5-C6-C7-C8 93°; C6-C7-C8-O9 102°; C7-C8-O10-H20 0°; hydrogen bond O10-H···O4 1.77 Å", "energy_above_the_lowest_kj_per_mol": 0.0}
{"conformer": "2", "shape": "C1-C2-C3-O4 0°; C2-C3-C5-C6 -178°; C5-C6-C7-C8 178°; C6-C7-C8-O9 3°; C7-C8-O10-H20 -179°", "energy_above_the_lowest_kj_per_mol": 3.1}
{"conformer": "3", "shape": "C1-C2-C3-O4 111°; C2-C3-C5-C6 151°; C5-C6-C7-C8 95°; C6-C7-C8-O9 103°; C7-C8-O10-H20 -1°; hydrogen bond O10-H···O4 1.77 Å", "energy_above_the_lowest_kj_per_mol": 3.8}

**CCC(=O)/C=C/Cc1ccccc1**

{"conformer": "1", "shape": "C1-C2-C3-O4 0°; C2-C3-C5-C6 180°; C5-C6-C7-C8 0°; C6-C7-C8-C9 89°", "energy_above_the_lowest_kj_per_mol": 0.0}
{"conformer": "2", "shape": "C1-C2-C3-O4 0°; C2-C3-C5-C6 -2°; C5-C6-C7-C8 -123°; C6-C7-C8-C9 60°", "energy_above_the_lowest_kj_per_mol": 1.1}
{"conformer": "3", "shape": "C1-C2-C3-O4 1°; C2-C3-C5-C6 0°; C5-C6-C7-C8 120°; C6-C7-C8-C9 100°", "energy_above_the_lowest_kj_per_mol": 1.3}
{"conformer": "4", "shape": "C1-C2-C3-O4 -1°; C2-C3-C5-C6 178°; C5-C6-C7-C8 119°; C6-C7-C8-C9 -77°", "energy_above_the_lowest_kj_per_mol": 3.1}
{"conformer": "5", "shape": "C1-C2-C3-O4 -2°; C2-C3-C5-C6 180°; C5-C6-C7-C8 121°; C6-C7-C8-C9 -88°", "energy_above_the_lowest_kj_per_mol": 3.4}

**CCC(=O)/C=C/c1ccc(C(F)(F)F)cc1**

{"conformer": "1", "shape": "C1-C2-C3-O4 -1°; C2-C3-C5-C6 178°; C5-C6-C7-C8 174°; C9-C10-C11-F12 13°", "energy_above_the_lowest_kj_per_mol": 0.0}
{"conformer": "2", "shape": "C1-C2-C3-O4 0°; C2-C3-C5-C6 -179°; C5-C6-C7-C8 -173°; C9-C10-C11-F12 161°", "energy_above_the_lowest_kj_per_mol": 0.2}
{"conformer": "3", "shape": "C1-C2-C3-O4 -1°; C2-C3-C5-C6 0°; C5-C6-C7-C8 174°; C9-C10-C11-F12 -43°", "energy_above_the_lowest_kj_per_mol": 0.8}
{"conformer": "4", "shape": "C1-C2-C3-O4 107°; C2-C3-C5-C6 -179°; C5-C6-C7-C8 11°; C9-C10-C11-F12 163°", "energy_above_the_lowest_kj_per_mol": 4.7}
{"conformer": "5", "shape": "C1-C2-C3-O4 96°; C2-C3-C5-C6 -3°; C5-C6-C7-C8 -172°; C9-C10-C11-F12 167°", "energy_above_the_lowest_kj_per_mol": 5.0}

**CCC(=O)/C=C\c1ccc(C(F)(F)F)cc1**

{"conformer": "1", "shape": "C1-C2-C3-O4 23°; C2-C3-C5-C6 58°; C5-C6-C7-C8 35°; C9-C10-C11-F12 159°", "energy_above_the_lowest_kj_per_mol": 0.0}
{"conformer": "2", "shape": "C1-C2-C3-O4 4°; C2-C3-C5-C6 163°; C5-C6-C7-C8 -166°; C9-C10-C11-F12 115°", "energy_above_the_lowest_kj_per_mol": 0.8}
{"conformer": "3", "shape": "C1-C2-C3-O4 1°; C2-C3-C5-C6 180°; C5-C6-C7-C8 153°; C9-C10-C11-F12 -164°", "energy_above_the_lowest_kj_per_mol": 1.9}
{"conformer": "4", "shape": "C1-C2-C3-O4 -14°; C2-C3-C5-C6 21°; C5-C6-C7-C8 64°; C9-C10-C11-F12 92°", "energy_above_the_lowest_kj_per_mol": 5.0}
{"conformer": "5", "shape": "C1-C2-C3-O4 123°; C2-C3-C5-C6 -42°; C5-C6-C7-C8 -48°; C9-C10-C11-F12 34°", "energy_above_the_lowest_kj_per_mol": 6.7}

**CC/C=C/C(=O)CC(F)F**

{"conformer": "1", "shape": "C1-C2-C3-C4 2°; C3-C4-C5-O6 -176°; C4-C5-C7-C8 165°; C5-C7-C8-F9 170°", "energy_above_the_lowest_kj_per_mol": 0.0}
{"conformer": "2", "shape": "C1-C2-C3-C4 120°; C3-C4-C5-O6 -177°; C4-C5-C7-C8 166°; C5-C7-C8-F9 169°", "energy_above_the_lowest_kj_per_mol": 0.2}
{"conformer": "3", "shape": "C1-C2-C3-C4 1°; C3-C4-C5-O6 0°; C4-C5-C7-C8 -165°; C5-C7-C8-F9 73°", "energy_above_the_lowest_kj_per_mol": 1.2}
{"conformer": "4", "shape": "C1-C2-C3-C4 1°; C3-C4-C5-O6 -170°; C4-C5-C7-C8 -105°; C5-C7-C8-F9 -174°", "energy_above_the_lowest_kj_per_mol": 1.2}
{"conformer": "5", "shape": "C1-C2-C3-C4 115°; C3-C4-C5-O6 169°; C4-C5-C7-C8 104°; C5-C7-C8-F9 175°", "energy_above_the_lowest_kj_per_mol": 1.4}

**CC/C=C\C(=O)CC(F)F**

{"conformer": "1", "shape": "C1-C2-C3-C4 93°; C3-C4-C5-O6 -17°; C4-C5-C7-C8 -164°; C5-C7-C8-F9 -171°", "energy_above_the_lowest_kj_per_mol": 0.0}
{"conformer": "2", "shape": "C1-C2-C3-C4 92°; C3-C4-C5-O6 -16°; C4-C5-C7-C8 162°; C5-C7-C8-F9 171°", "energy_above_the_lowest_kj_per_mol": 0.2}
{"conformer": "3", "shape": "C1-C2-C3-C4 -174°; C3-C4-C5-O6 -4°; C4-C5-C7-C8 122°; C5-C7-C8-F9 175°", "energy_above_the_lowest_kj_per_mol": 2.7}
{"conformer": "4", "shape": "C1-C2-C3-C4 138°; C3-C4-C5-O6 17°; C4-C5-C7-C8 -117°; C5-C7-C8-F9 67°", "energy_above_the_lowest_kj_per_mol": 2.9}